Distorted molecules, calculated positions (bohr) and forces (hartree/bohr, ±0.00018). Atoms in the order of the SMILES, hydrogens last

O=C/C=C/C[SiH3]

Energy above the relaxed shape: 0.0196 hartree

{"atoms": ["O", "C", "C", "C", "C", "Si", "H", "H", "H", "H", "H", "H", "H", "H"],
 "positions": [[-2.905, -1.387, -6.363], [-1.139, -1.229, -4.848], [-1.754, -1.041, -2.021], [0.234, -1.153, -0.516], [0.304, -0.893, 2.24], [1.329, 2.459, 3.317], [0.831, -1.265, -5.532], [-3.619, -0.865, -1.483], [2.268, -1.179, -1.47], [-1.613, -1.192, 2.975], [1.554, -2.113, 3.251], [-0.521, 4.35, 2.408], [3.958, 2.847, 2.287], [1.326, 2.571, 5.987]],
 "forces": [[0.0295, 0.0028, 0.0128], [-0.0587, -0.0012, 0.0062], [0.0552, -0.006, -0.0582], [0.0674, 0.0054, -0.007], [-0.0215, 0.0274, 0.0147], [0.0008, -0.0143, -0.0339], [-0.0004, 0.0006, 0.0085], [-0.0364, 0.0012, 0.0099], [-0.0455, -0.0032, 0.0173], [0.0035, 0.0001, 0.0029], [0.0105, -0.0143, 0.0005], [0.004, -0.0006, -0.0025], [-0.0105, 0.0025, 0.004], [0.0023, -0.0004, 0.0248]]}

CS(=O)(=O)OC[SiH3]

Energy above the relaxed shape: 0.1419 hartree

{"atoms": ["C", "S", "O", "O", "O", "C", "Si", "H", "H", "H", "H", "H", "H", "H", "H"],
 "positions": [[-4.358, -1.142, 2.05], [-2.265, 1.447, 1.303], [-3.345, 3.041, -0.502], [-1.417, 2.658, 3.421], [0.174, 0.176, -0.034], [2.014, 1.042, -0.797], [4.355, -1.06, -2.429], [-3.427, -2.392, 3.256], [-6.101, -0.159, 3.118], [-5.128, -2.01, 0.427], [2.836, 1.927, 0.874], [1.45, 2.324, -2.091], [2.973, -2.782, -4.646], [5.184, -3.065, -0.568], [6.497, 0.224, -3.388]],
 "forces": [[-0.0305, 0.0569, 0.0166], [0.0014, -0.0219, -0.0582], [-0.0278, 0.0099, -0.037], [0.0297, 0.0223, 0.0877], [-0.3663, -0.235, 0.1436], [0.2851, 0.134, -0.0685], [-0.028, -0.0621, -0.0083], [0.0137, -0.0207, 0.0194], [0.0453, -0.0183, -0.0227], [-0.0009, -0.0079, -0.0203], [0.0372, 0.0215, -0.0075], [0.0089, 0.0697, -0.0572], [0.0172, 0.0279, 0.0272], [-0.0007, 0.0092, -0.0063], [0.0157, 0.0145, -0.0084]]}

CSCC(=O)COC(C)=O

Energy above the relaxed shape: 0.0103 hartree

{"atoms": ["C", "S", "C", "C", "O", "C", "O", "C", "C", "O", "H", "H", "H", "H", "H", "H", "H", "H", "H", "H"],
 "positions": [[-3.239, 4.726, -3.003], [-2.911, 1.768, -4.794], [-3.368, -0.345, -2.292], [-1.231, -0.232, -0.39], [-1.356, 1.012, 1.447], [1.13, -1.722, -1.115], [3.108, -1.31, 0.614], [2.792, -2.578, 2.88], [4.738, -1.768, 4.71], [1.098, -4.033, 3.172], [-5.22, 4.83, -2.202], [-1.868, 4.861, -1.449], [-2.897, 6.274, -4.364], [-3.53, -2.234, -3.198], [-5.206, 0.001, -1.25], [1.81, -1.027, -3.038], [0.7, -3.697, -1.301], [4.602, -3.038, 6.325], [6.612, -1.844, 3.908], [4.367, 0.19, 5.375]],
 "forces": [[-0.0144, 0.0015, -0.0008], [0.0028, 0.0282, -0.0048], [-0.0288, -0.0271, 0.0198], [0.0046, -0.0313, -0.0458], [-0.0014, 0.0283, 0.0437], [0.0103, 0.0202, -0.0265], [0.0022, -0.006, 0.0116], [-0.0014, 0.0212, -0.0284], [-0.002, 0.0045, 0.0218], [-0.005, -0.0104, 0.008], [0.0236, 0.0005, -0.0107], [-0.0045, -0.0028, -0.0068], [-0.0044, -0.0083, 0.0084], [0.0037, 0.0093, 0.0076], [0.0203, -0.0012, -0.0123], [-0.0083, -0.0073, 0.0258], [-0.0046, -0.01, 0.0009], [0.003, 0.0027, -0.0003], [0.0033, 0.0007, -0.0033], [0.0009, -0.013, -0.0079]]}

C[S@](=O)NC(=O)NOc1ccccc1

Energy above the relaxed shape: 0.2258 hartree

{"atoms": ["C", "S", "O", "N", "C", "O", "N", "O", "C", "C", "C", "C", "C", "C", "H", "H", "H", "H", "H", "H", "H", "H", "H", "H"],
 "positions": [[-0.361, 2.37, 7.465], [-0.213, 4.502, 5.364], [-2.856, 5.334, 4.488], [0.285, 2.359, 2.555], [2.918, 1.855, 2.155], [4.68, 2.093, 3.836], [3.384, 0.925, -0.087], [1.636, 1.546, -2.178], [0.409, -0.697, -3.12], [0.813, -2.785, -2.31], [-0.892, -5.01, -3.468], [-2.445, -4.393, -5.096], [-2.717, -1.914, -6.327], [-1.384, 0.012, -5.196], [-1.601, 0.785, 6.87], [-0.817, 3.077, 9.29], [1.507, 1.378, 7.612], [-0.914, 2.764, 0.855], [5.316, 1.147, -1.052], [2.044, -3.721, -0.564], [-0.583, -6.707, -2.641], [-3.525, -5.804, -6.308], [-3.867, -1.371, -7.477], [-1.286, 2.238, -5.811]],
 "forces": [[0.0048, -0.1271, 0.0569], [-0.0451, 0.0824, -0.1535], [0.0434, -0.01, 0.036], [0.022, 0.0147, 0.0006], [0.0026, 0.0389, 0.0849], [-0.0669, -0.0092, -0.0534], [0.0706, -0.0111, -0.1267], [0.0042, -0.0157, 0.0223], [-0.0322, 0.2223, -0.0762], [0.0164, -0.2876, 0.0976], [0.1277, 0.074, 0.1108], [-0.1273, 0.0167, -0.1771], [0.1514, -0.0247, 0.1817], [0.0317, 0.0304, 0.0042], [-0.0024, 0.0138, 0.0073], [-0.007, 0.01, 0.0131], [-0.0085, 0.0165, -0.0024], [0.039, -0.0038, 0.0561], [-0.0652, -0.0071, 0.0491], [-0.0294, 0.0441, -0.0516], [0.0051, -0.052, 0.0171], [0.0095, 0.0086, 0.0294], [-0.1362, 0.0401, -0.1412], [-0.0082, -0.0641, 0.0149]]}

C=CS[C@H](C=C)C(C)C

Energy above the relaxed shape: 0.0710 hartree

{"atoms": ["C", "C", "S", "C", "C", "C", "C", "C", "C", "H", "H", "H", "H", "H", "H", "H", "H", "H", "H", "H", "H", "H", "H"],
 "positions": [[4.174, -0.875, 6.009], [3.516, -1.023, 3.612], [1.873, 1.558, 2.165], [0.032, -0.117, -0.207], [1.63, -1.262, -1.966], [1.852, -3.766, -2.273], [-1.885, 1.831, -1.404], [-3.463, 2.954, 0.535], [-3.332, 0.611, -3.447], [3.486, 0.739, 7.319], [5.274, -2.334, 6.751], [3.956, -2.414, 2.361], [-1.124, -1.38, 0.765], [2.855, -0.114, -3.213], [0.876, -5.009, -1.016], [3.258, -4.665, -3.59], [-0.395, 3.353, -2.427], [-2.534, 4.279, 1.748], [-4.945, 4.414, -0.583], [-4.667, 1.758, 1.281], [-2.105, -0.124, -5.08], [-4.477, 2.12, -4.45], [-4.356, -0.874, -2.837]],
 "forces": [[-0.0229, 0.0384, 0.0261], [-0.0297, 0.0617, 0.0084], [0.0082, -0.0053, 0.0081], [-0.0326, 0.0589, 0.0192], [0.0506, -0.0351, -0.0583], [0.0248, -0.0053, -0.0097], [0.0986, 0.0192, -0.0315], [-0.0155, 0.1267, -0.0703], [0.0329, 0.051, -0.0829], [0.0157, -0.0309, -0.0268], [0.0162, -0.0182, 0.0164], [0.0166, -0.042, -0.029], [-0.0169, -0.0304, 0.0177], [-0.0117, 0.0007, 0.0108], [-0.0079, -0.0086, 0.0032], [-0.0195, 0.0142, 0.0136], [-0.0434, -0.0308, 0.0287], [0.0058, -0.0047, 0.0155], [0.0355, -0.0352, 0.0253], [-0.053, -0.0633, 0.0503], [-0.0117, 0.0081, 0.028], [0.0031, -0.021, 0.0162], [-0.0433, -0.0481, 0.0208]]}

NC#CCc1ccccc1

Energy above the relaxed shape: 0.0352 hartree

{"atoms": ["N", "C", "C", "C", "C", "C", "C", "C", "C", "C", "H", "H", "H", "H", "H", "H", "H", "H", "H"],
 "positions": [[-1.906, 5.69, 5.373], [-0.891, 3.437, 4.465], [-0.092, 1.247, 3.756], [0.855, -1.057, 2.811], [0.603, -1.308, 0.068], [2.693, -0.612, -1.526], [2.318, -0.816, -4.148], [0.208, -1.859, -5.221], [-1.84, -2.622, -3.708], [-1.658, -2.355, -1.035], [-3.766, 5.986, 5.091], [-0.682, 7.094, 4.631], [-0.215, -2.592, 3.776], [2.74, -1.304, 3.425], [4.206, 0.255, -0.669], [3.938, -0.203, -5.434], [-0.046, -2.009, -7.193], [-3.598, -3.3, -4.548], [-3.095, -2.97, 0.262]],
 "forces": [[0.0531, 0.003, -0.0192], [0.019, -0.1004, -0.0288], [-0.055, 0.1527, 0.0526], [-0.019, -0.0358, 0.0176], [0.0029, -0.0164, -0.0571], [-0.0851, -0.0222, -0.0107], [0.0574, 0.0133, -0.0075], [-0.0314, -0.0053, 0.0205], [0.0044, 0.0078, 0.0278], [0.0375, 0.0121, -0.0138], [0.003, -0.0013, -0.0067], [-0.0346, -0.0154, 0.0169], [0.0057, 0.0053, -0.0066], [0.0247, -0.0031, 0.0037], [0.0376, 0.0155, 0.0119], [-0.0254, -0.0085, 0.0185], [0.0045, -0.0001, -0.0195], [0.0081, -0.0006, 0.0021], [-0.0075, -0.0005, -0.0016]]}